**Conformers, calculated (isolated molecules, atoms numbered as in the SMILES, hydrogens last, machine-learned potential, ±0.004 eV)**

**C[C@H](O)Br**

conformer: shape; energy above the lowest (eV)
1: C1-C2-O3-H9 178°; 0.000
2: C1-C2-O3-H9 -53°; 0.020

**CN(C)C[Si](C)(C)[C@]1(C(=O)CO)C[C@H]2SCO[C@@H]3CCCC[C@H]3[C@H]21**

conformer: shape | energy above the lowest (eV)
1: C1-N2-C4-Si5 -161°; N2-C4-Si5-C6 -65°; C4-Si5-C8-C9 47°; Si5-C8-C9-O10 74°; C8-C9-C11-O12 162°; hydrogen bond O12-H···O10 2.01 Å | 0.000
2: C1-N2-C4-Si5 160°; N2-C4-Si5-C6 -169°; C4-Si5-C8-C9 54°; Si5-C8-C9-O10 68°; C8-C9-C11-O12 169°; hydrogen bond O12-H···O10 1.98 Å | 0.025
3: C1-N2-C4-Si5 163°; N2-C4-Si5-C6 -175°; C4-Si5-C8-C9 -161°; Si5-C8-C9-O10 87°; C8-C9-C11-O12 166°; O17 on C18 equatorial; C24 on C23 equatorial; hydrogen bond O12-H···O10 1.96 Å | 0.027
4: C1-N2-C4-Si5 152°; N2-C4-Si5-C6 173°; C4-Si5-C8-C9 -63°; Si5-C8-C9-O10 76°; C8-C9-C11-O12 167°; hydrogen bond O12-H···O10 1.98 Å | 0.055
5: C1-N2-C4-Si5 -76°; N2-C4-Si5-C6 -179°; C4-Si5-C8-C9 -35°; Si5-C8-C9-O10 -80°; C8-C9-C11-O12 -167°; O17 on C18 equatorial; C24 on C23 equatorial; hydrogen bond O12-H···O10 1.96 Å | 0.159

**CN(C)C[Si](C)(C)[C@]1(C(=O)CO)C[C@H]2SCO[C@@H]3CCCC[C@@H]3[C@H]21**

1: C1-N2-C4-Si5 -170°; N2-C4-Si5-C6 -84°; C4-Si5-C8-C9 176°; Si5-C8-C9-O10 -136°; C8-C9-C11-O12 165°; O17 on C18 equatorial; C24 on C23 axial; hydrogen bond O12-H···O10 2.01 Å | 0.000
2: C1-N2-C4-Si5 67°; N2-C4-Si5-C6 -83°; C4-Si5-C8-C9 179°; Si5-C8-C9-O10 -93°; C8-C9-C11-O12 -150°; hydrogen bond O12-H···O10 2.05 Å | 0.015
3: C1-N2-C4-Si5 -69°; N2-C4-Si5-C6 62°; C4-Si5-C8-C9 177°; Si5-C8-C9-O10 -136°; C8-C9-C11-O12 166°; hydrogen bond O12-H···O10 2.01 Å | 0.025
4: C1-N2-C4-Si5 72°; N2-C4-Si5-C6 -65°; C4-Si5-C8-C9 -78°; Si5-C8-C9-O10 -155°; C8-C9-C11-O12 166°; hydrogen bond O12-H···O10 2.02 Å | 0.037
5: C1-N2-C4-Si5 -71°; N2-C4-Si5-C6 -146°; C4-Si5-C8-C9 -120°; Si5-C8-C9-O10 72°; C8-C9-C11-O12 171°; O17 on C18 equatorial; C24 on C23 axial; hydrogen bond O12-H···O10 1.99 Å | 0.060

**CN(C)C[Si](C)(C)[C@]1(C(=O)CO)C[C@@H]2SCO[C@H]3CCCC[C@H]3[C@@H]21**

1: C1-N2-C4-Si5 -159°; N2-C4-Si5-C6 -70°; C4-Si5-C8-C9 -48°; Si5-C8-C9-O10 -73°; C8-C9-C11-O12 -169°; O17 on C18 axial; C24 on C23 equatorial; hydrogen bond O12-H···O10 1.99 Å | 0.000
2: C1-N2-C4-Si5 169°; N2-C4-Si5-C6 -28°; C4-Si5-C8-C9 -169°; Si5-C8-C9-O10 -82°; C8-C9-C11-O12 -165°; O17 on C18 axial; C24 on C23 equatorial; hydrogen bond O12-H···O10 2.00 Å | 0.052
3: C1-N2-C4-Si5 82°; N2-C4-Si5-C6 -76°; C4-Si5-C8-C9 -49°; Si5-C8-C9-O10 -71°; C8-C9-C11-O12 -166°; hydrogen bond O12-H···O10 1.99 Å | 0.094
4: C1-N2-C4-Si5 81°; N2-C4-Si5-C6 -75°; C4-Si5-C8-C9 -49°; Si5-C8-C9-O10 -71°; C8-C9-C11-O12 -166°; hydrogen bond O12-H···O10 1.99 Å | 0.097
5: C1-N2-C4-Si5 147°; N2-C4-Si5-C6 62°; C4-Si5-C8-C9 -172°; Si5-C8-C9-O10 -82°; C8-C9-C11-O12 -163°; hydrogen bond O12-H···O10 2.00 Å | 0.139